Dissociation curves, calculated (isolated molecules, molecules kept rigid in the shapes that they have in contact, zero with the same shapes far apart, machine-learned potential, ±0.1 kcal/mol)

methylamine (CN) and acetaldehyde (CC=O), H···O

| distance (Å) | interaction energy (kcal/mol) |
| --- | --- |
| 1.83 | -1.9 |
| 2.03 | -3.9 |
| 2.23 | -4.3 |
| 2.43 | -4.0 |
| 2.63 | -3.6 |
| 2.93 | -2.8 |
| 3.23 | -2.1 |
| 3.73 | -1.3 |
| 4.23 | -0.8 |
| 5.23 | -0.4 |
| 6.23 | -0.2 |
| 8.23 | -0.1 |

NCC([SiH3])=C=O and acetic acid (CC(=O)O), C···H

| distance (Å) | interaction energy (kcal/mol) |
| --- | --- |
| 1.81 | -2.1 |
| 2.01 | -5.0 |
| 2.21 | -5.7 |
| 2.41 | -5.3 |
| 2.61 | -4.6 |
| 2.91 | -3.4 |
| 3.21 | -2.4 |
| 3.71 | -1.3 |
| 4.21 | -0.7 |
| 5.21 | -0.3 |
| 6.21 | -0.1 |
| 8.21 | 0.0 |

F[C@@H](Cl)C1CC1 and water (O), C···O

| distance (Å) | interaction energy (kcal/mol) |
| --- | --- |
| 2.71 | -1.4 |
| 2.91 | -3.9 |
| 3.11 | -4.5 |
| 3.31 | -4.2 |
| 3.51 | -3.6 |
| 3.81 | -2.8 |
| 4.11 | -2.1 |
| 4.61 | -1.3 |
| 5.11 | -0.8 |
| 6.11 | -0.4 |
| 7.11 | -0.2 |
| 9.11 | -0.1 |

Brn1cccc1 and dimethylamine (CNC), Br···N

| distance (Å) | interaction energy (kcal/mol) |
| --- | --- |
| 2.12 | -3.2 |
| 2.32 | -9.3 |
| 2.52 | -10.5 |
| 2.72 | -9.8 |
| 2.92 | -8.3 |
| 3.22 | -6.1 |
| 3.52 | -4.3 |
| 4.02 | -2.4 |
| 4.52 | -1.4 |
| 5.52 | -0.5 |
| 6.52 | -0.1 |
| 8.52 | 0.0 |

aniline (Nc1ccccc1) and aniline (Nc1ccccc1), C···C

| distance (Å) | interaction energy (kcal/mol) |
| --- | --- |
| 2.88 | -3.5 |
| 3.08 | -7.0 |
| 3.28 | -7.8 |
| 3.48 | -7.4 |
| 3.68 | -6.5 |
| 3.98 | -5.0 |
| 4.28 | -3.8 |
| 4.78 | -2.3 |
| 5.28 | -1.5 |
| 6.28 | -0.6 |
| 7.28 | -0.3 |
| 9.28 | -0.1 |

methanethiol (CS) and methyl formate (COC=O), S···H

| distance (Å) | interaction energy (kcal/mol) |
| --- | --- |
| 2.57 | -1.3 |
| 2.77 | -2.8 |
| 2.97 | -3.1 |
| 3.17 | -2.9 |
| 3.37 | -2.6 |
| 3.67 | -2.0 |
| 3.97 | -1.5 |
| 4.47 | -0.9 |
| 4.97 | -0.6 |
| 5.97 | -0.3 |
| 6.97 | -0.2 |
| 8.97 | -0.1 |